# Enthalpies of isomers (computed, isolated molecules, 298.15 K)

## C6H9ClO4 (±2 kJ/mol)

{"isomer": "CC(=O)COC(=O)OCCCl", "enthalpy_above_the_lowest_of_these_kj_per_mol": 114.2}
{"isomer": "CC(=O)CCOC(=O)OCCl", "enthalpy_above_the_lowest_of_these_kj_per_mol": 111.2}
{"isomer": "COC(=O)C[C@H](Cl)C(=O)OC", "enthalpy_above_the_lowest_of_these_kj_per_mol": 96.5}
{"isomer": "COC(=O)[C@H](Cl)CCC(=O)O", "enthalpy_above_the_lowest_of_these_kj_per_mol": 51.2}
{"isomer": "CC(=O)O[C@H](CCCl)C(=O)O", "enthalpy_above_the_lowest_of_these_kj_per_mol": 35.7}
{"isomer": "O=C(O)C[C@H](CCCl)C(=O)O", "enthalpy_above_the_lowest_of_these_kj_per_mol": 0.0}

## C7H11NO4 (±2 kJ/mol)

{"isomer": "NC(=O)[C@H](O)C(=O)OCC1CC1", "enthalpy_above_the_lowest_of_these_kj_per_mol": 22.0}
{"isomer": "C=C[C@H](O)C(=O)OCNC(C)=O", "enthalpy_above_the_lowest_of_these_kj_per_mol": 0.0}

## C11H13NO (±1 kJ/mol)

{"isomer": "C=C/C=C\\OCc1ccc(N)cc1", "enthalpy_above_the_lowest_of_these_kj_per_mol": 3.3}
{"isomer": "C=C/C=C/OCc1ccc(N)cc1", "enthalpy_above_the_lowest_of_these_kj_per_mol": 0.0}

## C10H14F2 (±0.9 kJ/mol)

{"isomer": "C=C(C)[C@H]1C=CCC[C@H]1C(F)F", "enthalpy_above_the_lowest_of_these_kj_per_mol": 7.1}
{"isomer": "C=C(C)[C@H]1C=CCC[C@@H]1C(F)F", "enthalpy_above_the_lowest_of_these_kj_per_mol": 0.0}

## C8H10F2N2O4S2 (±1.2 kJ/mol)

{"isomer": "O=S(=O)(N[C@H]1COC[C@@H]1S)c1nc(C(F)F)co1", "enthalpy_above_the_lowest_of_these_kj_per_mol": 3.7}
{"isomer": "O=S(=O)(N[C@H]1COC[C@H]1S)c1nc(C(F)F)co1", "enthalpy_above_the_lowest_of_these_kj_per_mol": 0.0}

## C6H10O2S (±0.8 kJ/mol)

{"isomer": "CSC/C=C/OC(C)=O", "enthalpy_above_the_lowest_of_these_kj_per_mol": 1.7}
{"isomer": "CSC/C=C\\OC(C)=O", "enthalpy_above_the_lowest_of_these_kj_per_mol": 0.0}

## C6H9BO5 (±2 kJ/mol)

{"isomer": "O=C(/C=C(\\O)B(O)O)C[C@H]1CO1", "enthalpy_above_the_lowest_of_these_kj_per_mol": 210.6}
{"isomer": "O=C1OC[C@H](B(O)O)[C@H]1[C@H]1CO1", "enthalpy_above_the_lowest_of_these_kj_per_mol": 157.3}
{"isomer": "COC(=O)/C=C/C(=O)CB(O)O", "enthalpy_above_the_lowest_of_these_kj_per_mol": 101.2}
{"isomer": "CC(=O)OCC(=O)/C=C\\B(O)O", "enthalpy_above_the_lowest_of_these_kj_per_mol": 100.5}
{"isomer": "O=C(O)[C@H]1CC[C@H](B(O)O)C1=O", "enthalpy_above_the_lowest_of_these_kj_per_mol": 0.0}

## C9H15NO2 (±0.9 kJ/mol)

{"isomer": "CC[C@H]1C[C@H](C(N)=O)CCC1=O", "enthalpy_above_the_lowest_of_these_kj_per_mol": 1.0}
{"isomer": "CC[C@H]1C[C@@H](C(N)=O)CCC1=O", "enthalpy_above_the_lowest_of_these_kj_per_mol": 0.0}